Calculated isomers (gas phase, 298.15 K)

**C5H7N3O3 (±0.02 eV)**

isomer: enthalpy above the lowest of these (eV)
[N-]=[N+]=C[C@@H]1C[C@@H]([N+](=O)[O-])CO1: 5.332
CN(C)c1coc([N+](=O)[O-])n1: 4.600
CC(=O)Nc1cnoc1NO: 3.377
CC(=O)N(CO)c1nnco1: 1.343
C[C@@H](Oc1nnco1)C(N)=O: 1.176
N#CCOC(=O)NCC(N)=O: 0.000

**C10H17NS (±0.01 eV)**

C1C[C@@H]2[C@@H]3SCC[C@H]3CC[C@H]2N1: 0.486
C1C[C@@H]2[C@@H]3SCC[C@H]3CC[C@@H]2N1: 0.079
C1C[C@@H]2[C@H]3SCC[C@@H]3CC[C@H]2N1: 0.058
C1C[C@@H]2[C@H]3SCC[C@@H]3CC[C@@H]2N1: 0.000

**C7H12O3 (±0.009 eV)**

COC/C=C(/O)CC(C)=O: 0.080
COC/C=C(\O)CC(C)=O: 0.000